Computed electron affinities of radicals (gas phase, 298.15 K, ±0.5 kcal/mol)

radical: anion; electron affinity (kcal/mol)
CO[CH]C(=O)NCNC(C)=O: CO[CH-]C(=O)NCNC(C)=O; 35.1
[CH2]C(=O)NCNC(=O)COC: [CH2-]C(=O)NCNC(=O)COC; 42.7
COCC(=O)NC[N]C(C)=O: COCC(=O)NC[N-]C(C)=O; 73.0
COCC(=O)[N]CNC(C)=O: COCC(=O)[N-]CNC(C)=O; 77.9